Electron affinities of radicals (calculated, gas phase, 298.15 K, ±0.6 kcal/mol)

radical: anion; electron affinity (kcal/mol)
N#CCCC([NH])c1ccc(F)cc1: N#CCCC([NH-])c1ccc(F)cc1; 40.9
N#C[CH]CC(N)c1ccc(F)cc1: N#C[CH-]CC(N)c1ccc(F)cc1; 42.2
[CH2]C(=O)Oc1cc(C2CC2)on1: [CH2-]C(=O)Oc1cc(C2CC2)on1; 54.8
COc1ccc(CC(=N)[O])cc1: COc1ccc(CC(=N)[O-])cc1; 69.0
CCOc1cc(C([NH])=O)nc(S)c1C(Br)Oc1ccn[nH]1: CCOc1cc(C([NH-])=O)nc(S)c1C(Br)Oc1ccn[nH]1; 77.5
CCOc1cc(C(N)=O)nc(S)c1C(Br)OC1=CC=N[N]1: CCOc1cc(C(N)=O)nc(S)c1C(Br)Oc1ccn[n-]1; 77.9
CCOc1cc(C(N)=O)nc([S])c1C(Br)Oc1ccn[nH]1: CCOc1cc(C(N)=O)nc([S-])c1C(Br)Oc1ccn[nH]1; 78.4